Enthalpies of isomers of C13H16O4, computed (isolated molecules, 298.15 K, ±1.1 kJ/mol):

isomer	enthalpy above the lowest of these (kJ/mol)
COC/C(O)=C\C(=O)Cc1ccc(OC)cc1	25.9
COC/C(O)=C/C(=O)Cc1ccc(OC)cc1	0.0